**Calculated conformers (isolated molecules, atoms numbered as in the SMILES, hydrogens last, ±0.004 eV)**

CC(C)C1=C[C@H]1P(C)C:

{"conformer": "1", "shape": "C1-C2-C4-C5 -117°; C5-C6-P7-C8 165°", "relative_energy_ev": 0.000}
{"conformer": "2", "shape": "C1-C2-C4-C5 -111°; C5-C6-P7-C8 163°", "relative_energy_ev": 0.004}
{"conformer": "3", "shape": "C1-C2-C4-C5 0°; C5-C6-P7-C8 -81°", "relative_energy_ev": 0.028}
{"conformer": "4", "shape": "C1-C2-C4-C5 119°; C5-C6-P7-C8 37°", "relative_energy_ev": 0.038}

CC(C)C1=C[C@H]1c1ccc(C(F)(F)F)cc1:

{"conformer": "1", "shape": "C1-C2-C4-C5 -123°; C5-C6-C7-C8 20°; C9-C10-C11-F12 178°", "relative_energy_ev": 0.000}
{"conformer": "2", "shape": "C1-C2-C4-C5 -124°; C5-C6-C7-C8 19°; C9-C10-C11-F12 111°", "relative_energy_ev": 0.001}
{"conformer": "3", "shape": "C1-C2-C4-C5 0°; C5-C6-C7-C8 25°; C9-C10-C11-F12 99°", "relative_energy_ev": 0.009}
{"conformer": "4", "shape": "C1-C2-C4-C5 119°; C5-C6-C7-C8 16°; C9-C10-C11-F12 -131°", "relative_energy_ev": 0.011}

CC(C)C1=C[C@H]1c1cccs1:

{"conformer": "1", "shape": "C1-C2-C4-C5 -4°; C5-C6-C7-C8 -157°", "relative_energy_ev": 0.000}
{"conformer": "2", "shape": "C1-C2-C4-C5 -125°; C5-C6-C7-C8 -158°", "relative_energy_ev": 0.012}
{"conformer": "3", "shape": "C1-C2-C4-C5 -124°; C5-C6-C7-C8 12°", "relative_energy_ev": 0.030}
{"conformer": "4", "shape": "C1-C2-C4-C5 120°; C5-C6-C7-C8 14°", "relative_energy_ev": 0.040}
{"conformer": "5", "shape": "C1-C2-C4-C5 4°; C5-C6-C7-C8 25°", "relative_energy_ev": 0.040}

CC(C)[C@H]1C=C1C(=O)O:

{"conformer": "1", "shape": "C1-C2-C4-C5 -29°; C5-C6-C7-O8 166°; C6-C7-O9-H19 179°", "relative_energy_ev": 0.000}
{"conformer": "2", "shape": "C1-C2-C4-C5 89°; C5-C6-C7-O8 176°; C6-C7-O9-H19 180°", "relative_energy_ev": 0.003}
{"conformer": "3", "shape": "C1-C2-C4-C5 -29°; C5-C6-C7-O8 -3°; C6-C7-O9-H19 -180°", "relative_energy_ev": 0.013}
{"conformer": "4", "shape": "C1-C2-C4-C5 -149°; C5-C6-C7-O8 0°; C6-C7-O9-H19 180°", "relative_energy_ev": 0.014}
{"conformer": "5", "shape": "C1-C2-C4-C5 88°; C5-C6-C7-O8 7°; C6-C7-O9-H19 0°", "relative_energy_ev": 0.153}

CC(C)[C@H]1C=C1S(C)(=O)=O:

{"conformer": "1", "shape": "C1-C2-C4-C5 -24°; C5-C6-S7-C8 -1°", "relative_energy_ev": 0.000}
{"conformer": "2", "shape": "C1-C2-C4-C5 -24°; C5-C6-S7-C8 -133°", "relative_energy_ev": 0.002}
{"conformer": "3", "shape": "C1-C2-C4-C5 -145°; C5-C6-S7-C8 -134°", "relative_energy_ev": 0.020}
{"conformer": "4", "shape": "C1-C2-C4-C5 83°; C5-C6-S7-C8 132°", "relative_energy_ev": 0.050}
{"conformer": "5", "shape": "C1-C2-C4-C5 93°; C5-C6-S7-C8 135°", "relative_energy_ev": 0.052}

CC(C)[C@H]1C=C1c1ccco1:

{"conformer": "1", "shape": "C1-C2-C4-C5 -28°; C5-C6-C7-C8 -177°", "relative_energy_ev": 0.000}
{"conformer": "2", "shape": "C1-C2-C4-C5 -151°; C5-C6-C7-C8 -177°", "relative_energy_ev": 0.002}
{"conformer": "3", "shape": "C1-C2-C4-C5 -30°; C5-C6-C7-C8 -2°", "relative_energy_ev": 0.032}
{"conformer": "4", "shape": "C1-C2-C4-C5 85°; C5-C6-C7-C8 -1°", "relative_energy_ev": 0.034}